Electron affinities of radicals, calculated (isolated molecules, 298.15 K, machine-learned potential, ±3 kJ/mol)

radical	anion	electron affinity (kJ/mol)
[C]#CCNS(=O)(=O)c1cccc(C(N)=O)c1	[C-]#CCNS(=O)(=O)c1cccc(C(N)=O)c1	422.1
C#CC[N]S(=O)(=O)c1cccc(C(N)=O)c1	C#CC[N-]S(=O)(=O)c1cccc(C(N)=O)c1	349.6
C#CCNS(=O)(=O)c1cccc(C([NH])=O)c1	C#CCNS(=O)(=O)c1cccc(C([NH-])=O)c1	340.7
[C]#CCNS(=O)(=O)c1cccc(C)c1	[C-]#CCNS(=O)(=O)c1cccc(C)c1	356.4
C#CC[N]S(=O)(=O)c1cccc(C)c1	C#CC[N-]S(=O)(=O)c1cccc(C)c1	317.5